Isomers of C2H4N2O3 (calculated, isolated molecules, 298.15 K, from a machine-learned potential, ±1.4 kJ/mol):

isomer: ΔH relative to the lowest isomer listed (kJ/mol)
- O=[N+]([O-])N/C=C\O: 557
- NN(C=O)C(=O)O: 171
- NC(=O)NC(=O)O: 0